# Conformers (calculated, isolated molecules, atoms numbered as in the SMILES, hydrogens last, from a machine-learned potential, ±0.1 kcal/mol)

## O=C(NCCc1ccccc1)c1cccc(O)c1

conformer: shape, ΔE (kcal/mol)
1: O1-C2-N3-C4 11°; C2-N3-C4-C5 79°; N3-C4-C5-C6 57°; C4-C5-C6-C7 -94°; O1-C2-C12-C13 -153°, 0.00
2: O1-C2-N3-C4 -7°; C2-N3-C4-C5 -76°; N3-C4-C5-C6 -58°; C4-C5-C6-C7 -83°; O1-C2-C12-C13 -162°, 0.06
3: O1-C2-N3-C4 -10°; C2-N3-C4-C5 -77°; N3-C4-C5-C6 -56°; C4-C5-C6-C7 -83°; O1-C2-C12-C13 -28°, 0.71
4: O1-C2-N3-C4 -8°; C2-N3-C4-C5 -76°; N3-C4-C5-C6 -57°; C4-C5-C6-C7 -82°; O1-C2-C12-C13 -160°, 0.89

## COC(=O)n1nnnc1Cl

1: C1-O2-C3-O4 0°; O2-C3-N5-N6 0°, 0.00
2: C1-O2-C3-O4 0°; O2-C3-N5-N6 180°, 1.46

13
COC(=O)n1nnnc1Cl conformer 1, 0.00 kcal/mol
C -2.05 0.11 1.45
O -1.25 0.16 0.25
C 0.02 -0.07 0.46
O 0.57 -0.30 1.50
N 0.73 -0.00 -0.77
N 0.12 0.25 -1.97
N 1.04 0.24 -2.85
N 2.27 -0.03 -2.31
C 2.06 -0.17 -1.03
Cl 3.24 -0.51 0.11
H -1.98 -0.87 1.90
H -3.06 0.32 1.12
H -1.71 0.87 2.15

13
COC(=O)n1nnnc1Cl conformer 2, 1.46 kcal/mol
C 1.83 0.42 1.51
O 0.98 -0.04 0.44
C -0.26 0.42 0.51
O -0.72 1.14 1.34
N -1.02 -0.08 -0.59
N -2.33 0.29 -0.69
N -2.78 -0.26 -1.74
N -1.82 -1.00 -2.38
C -0.75 -0.87 -1.66
Cl 0.73 -1.59 -2.03
H 1.43 0.09 2.47
H 1.89 1.51 1.49
H 2.80 -0.02 1.31

## COC(=O)[C@H](C)CO

1: C1-O2-C3-O4 1°; O2-C3-C5-C6 -58°; C3-C5-C7-O8 -60°; C5-C7-O8-H18 67°; hydrogen bond O8-H···O4 2.14 Å, 0.00
2: C1-O2-C3-O4 1°; O2-C3-C5-C6 179°; C3-C5-C7-O8 -74°; C5-C7-O8-H18 52°, 1.68
3: C1-O2-C3-O4 0°; O2-C3-C5-C6 79°; C3-C5-C7-O8 74°; C5-C7-O8-H18 -56°, 2.28
4: C1-O2-C3-O4 1°; O2-C3-C5-C6 -104°; C3-C5-C7-O8 -65°; C5-C7-O8-H18 163°, 2.30
5: C1-O2-C3-O4 -1°; O2-C3-C5-C6 -74°; C3-C5-C7-O8 -175°; C5-C7-O8-H18 -179°, 2.62

18
COC(=O)[C@H](C)CO conformer 1, 0.00 kcal/mol
C -0.50 1.67 2.28
O -0.53 1.30 0.89
C 0.18 0.21 0.58
O 0.79 -0.43 1.41
C 0.13 -0.10 -0.89
C -1.31 -0.30 -1.37
C 0.98 -1.33 -1.19
O 2.34 -1.17 -0.84
H -1.14 2.54 2.36
H -0.88 0.85 2.89
H 0.51 1.90 2.58
H 0.57 0.75 -1.41
H -1.90 0.60 -1.19
H -1.78 -1.13 -0.84
H -1.32 -0.52 -2.43
H 0.54 -2.20 -0.68
H 0.96 -1.53 -2.26
H 2.35 -1.10 0.12

18
COC(=O)[C@H](C)CO conformer 2, 1.68 kcal/mol
C -0.07 -1.60 2.27
O -0.49 -0.96 1.05
C 0.53 -0.52 0.28
O 1.68 -0.67 0.58
C 0.01 0.17 -0.97
C 1.18 0.66 -1.81
C -0.93 1.32 -0.59
O -2.20 0.90 -0.15
H 0.49 -0.90 2.89
H -0.99 -1.90 2.77
H 0.55 -2.46 2.05
H -0.58 -0.56 -1.52
H 1.87 -0.14 -2.04
H 0.80 1.08 -2.75
H 1.73 1.44 -1.28
H -1.10 1.92 -1.48
H -0.44 1.96 0.15
H -2.06 0.26 0.55

18
COC(=O)[C@H](C)CO conformer 3, 2.28 kcal/mol
C 0.69 2.51 -0.56
O 0.08 1.23 -0.32
C 0.90 0.32 0.25
O 2.05 0.55 0.51
C 0.21 -1.01 0.47
C 0.14 -1.79 -0.84
C -1.17 -0.85 1.11
O -2.16 -0.35 0.24
H 1.53 2.39 -1.25
H -0.09 3.12 -1.01
H 1.04 2.94 0.37
H 0.84 -1.54 1.18
H 1.14 -1.95 -1.24
H -0.32 -2.76 -0.67
H -0.46 -1.26 -1.58
H -1.09 -0.22 2.01
H -1.51 -1.83 1.43
H -1.84 0.49 -0.10

18
COC(=O)[C@H](C)CO conformer 4, 2.30 kcal/mol
C -2.69 1.07 0.37
O -1.71 0.21 -0.22
C -0.49 0.34 0.30
O -0.22 1.09 1.19
C 0.50 -0.62 -0.34
C 0.77 -1.77 0.63
C 1.77 0.13 -0.66
O 1.46 1.11 -1.65
H -3.62 0.87 -0.16
H -2.80 0.85 1.43
H -2.40 2.11 0.25
H 0.06 -0.99 -1.26
H -0.14 -2.31 0.85
H 1.19 -1.39 1.56
H 1.48 -2.47 0.19
H 2.15 0.60 0.25
H 2.52 -0.58 -1.04
H 2.16 1.76 -1.67